**Computed conformers (isolated molecules, atoms numbered as in the SMILES, hydrogens last, from a machine-learned potential, ±0.4 kJ/mol)**

CSc1nnnc2c1NC[C@@H](N(C)[C@@H]1CCCNCC1)C2:

conformer: shape, relative energy (kJ/mol)
- 1: C1-S2-C3-N4 7°; C10-C11-N12-C13 -75°; C11-N12-C14-C15 -160°, 0.0
- 2: C1-S2-C3-N4 6°; C10-C11-N12-C13 -75°; C11-N12-C14-C15 -162°, 1.8
- 3: C1-S2-C3-N4 6°; C10-C11-N12-C13 50°; C11-N12-C14-C15 -57°, 5.2
- 4: C1-S2-C3-N4 5°; C10-C11-N12-C13 39°; C11-N12-C14-C15 63°, 5.9
- 5: C1-S2-C3-N4 6°; C10-C11-N12-C13 86°; C11-N12-C14-C15 71°, 11.1

CSc1nnnc2c1NC[C@@H](N(C)[C@H]1CCCNCC1)C2:

- 1: C1-S2-C3-N4 8°; C10-C11-N12-C13 -67°; C11-N12-C14-C15 69°, 0.0
- 2: C1-S2-C3-N4 0°; C10-C11-N12-C13 -66°; C11-N12-C14-C15 143°, 4.8
- 3: C1-S2-C3-N4 4°; C10-C11-N12-C13 -65°; C11-N12-C14-C15 64°, 7.2
- 4: C1-S2-C3-N4 -6°; C10-C11-N12-C13 -67°; C11-N12-C14-C15 138°, 10.8
- 5: C1-S2-C3-N4 -5°; C10-C11-N12-C13 39°; C11-N12-C14-C15 78°, 18.3

CSc1nnnn1C(=O)N[C@@H]1SCC[C@@H]2[C@H]1CC[C@@H]1CCCS[C@@H]12:

- 1: C1-S2-C3-N4 1°; N6-N7-C8-O9 179°; N7-C8-N10-C11 177°; C8-N10-C11-S12 -112°, 0.0
- 2: C1-S2-C3-N4 0°; N6-N7-C8-O9 -179°; N7-C8-N10-C11 -180°; C8-N10-C11-S12 -129°, 13.6
- 3: C1-S2-C3-N4 0°; N6-N7-C8-O9 179°; N7-C8-N10-C11 176°; C8-N10-C11-S12 -106°, 23.6
- 4: C1-S2-C3-N4 -1°; N6-N7-C8-O9 -179°; N7-C8-N10-C11 179°; C8-N10-C11-S12 -154°, 29.0
- 5: C1-S2-C3-N4 0°; N6-N7-C8-O9 -178°; N7-C8-N10-C11 -175°; C8-N10-C11-S12 72°, 34.6

CSc1nnsc1[C@@H](SCC(F)F)C(C)=O:

- 1: C1-S2-C3-N4 -9°; S6-C7-C8-S9 -75°; C7-C8-S9-C10 -79°; C8-S9-C10-C11 -85°; S9-C10-C11-F12 -177°, 0.0
- 2: C1-S2-C3-N4 -25°; S6-C7-C8-S9 -117°; C7-C8-S9-C10 48°; C8-S9-C10-C11 90°; S9-C10-C11-F12 -60°, 0.3
- 3: C1-S2-C3-N4 10°; S6-C7-C8-S9 -48°; C7-C8-S9-C10 168°; C8-S9-C10-C11 67°; S9-C10-C11-F12 -69°, 2.1
- 4: C1-S2-C3-N4 -2°; S6-C7-C8-S9 -6°; C7-C8-S9-C10 -172°; C8-S9-C10-C11 -102°; S9-C10-C11-F12 -62°, 6.0
- 5: C1-S2-C3-N4 16°; S6-C7-C8-S9 -24°; C7-C8-S9-C10 -66°; C8-S9-C10-C11 -79°; S9-C10-C11-F12 71°, 9.2